## Conformers (calculated, isolated molecules, atoms numbered as in the SMILES, hydrogens last, machine-learned potential, ±0.4 kJ/mol)

### C[S@@](=O)C[C@H](O)CC(=O)O

{"conformer": "1", "shape": "C1-S2-C4-C5 -179°; S2-C4-C5-O6 -175°; C4-C5-O6-H17 -92°; C4-C5-C7-C8 57°; C5-C7-C8-O9 76°; hydrogen bond O6-H···O9 2.11 Å; hydrogen bond O10-H···O3 1.74 Å", "energy_above_the_lowest_kj_per_mol": 0.00}
{"conformer": "2", "shape": "C1-S2-C4-C5 -161°; S2-C4-C5-O6 73°; C4-C5-O6-H17 -50°; C4-C5-C7-C8 -62°; C5-C7-C8-O9 1°; hydrogen bond O6-H···O3 1.95 Å", "energy_above_the_lowest_kj_per_mol": 4.76}
{"conformer": "3", "shape": "C1-S2-C4-C5 -77°; S2-C4-C5-O6 -68°; C4-C5-O6-H17 58°; C4-C5-C7-C8 -175°; C5-C7-C8-O9 141°; hydrogen bond O6-H···O3 1.84 Å; hydrogen bond O10-H···O6 1.78 Å", "energy_above_the_lowest_kj_per_mol": 6.69}
{"conformer": "4", "shape": "C1-S2-C4-C5 -162°; S2-C4-C5-O6 69°; C4-C5-O6-H17 -46°; C4-C5-C7-C8 -173°; C5-C7-C8-O9 141°; hydrogen bond O6-H···O3 1.85 Å; hydrogen bond O10-H···O6 1.79 Å", "energy_above_the_lowest_kj_per_mol": 9.38}
{"conformer": "5", "shape": "C1-S2-C4-C5 -77°; S2-C4-C5-O6 -69°; C4-C5-O6-H17 57°; C4-C5-C7-C8 63°; C5-C7-C8-O9 -61°; hydrogen bond O6-H···O3 1.89 Å", "energy_above_the_lowest_kj_per_mol": 9.80}

### CC(=O)Nc1ccc(/N=N/[C@@H]2C[C@@H]3CCN[C@@H]3C2)nc1

{"conformer": "1", "shape": "C1-C2-N4-C5 -178°; C2-N4-C5-C6 -3°; C7-C8-N9-N10 16°; N9-N10-C11-C12 -118°", "energy_above_the_lowest_kj_per_mol": 0.00}
{"conformer": "2", "shape": "C1-C2-N4-C5 177°; C2-N4-C5-C6 1°; C7-C8-N9-N10 20°; N9-N10-C11-C12 -123°", "energy_above_the_lowest_kj_per_mol": 5.04}
{"conformer": "3", "shape": "C1-C2-N4-C5 178°; C2-N4-C5-C6 2°; C7-C8-N9-N10 -18°; N9-N10-C11-C12 -126°", "energy_above_the_lowest_kj_per_mol": 6.33}
{"conformer": "4", "shape": "C1-C2-N4-C5 -177°; C2-N4-C5-C6 -2°; C7-C8-N9-N10 153°; N9-N10-C11-C12 -125°", "energy_above_the_lowest_kj_per_mol": 10.51}